**Computed heats of reaction (isolated molecules, 298.15 K, ±0.03 eV)**

reaction: reaction enthalpy (eV) | ΔG (eV)
Cc1ncccc1S + O[N+](=O)[O-] (nitric acid) = Cc1ncc([N+](=O)[O-])cc1S + O (water): -1.222 | -1.168
Cc1ncccc1S + O[N+](=O)[O-] (nitric acid) = Cc1nccc([N+](=O)[O-])c1S + O (water): -1.129 | -1.055
Cc1ncccc1S + ClCl (chlorine) = Sc1cccnc1CCl + Cl (hydrogen chloride): -1.188 | -1.149
Cc1ncccc1S + ClCl (chlorine) = Cc1nc(Cl)ccc1S + Cl (hydrogen chloride): -1.327 | -1.308
Cc1ncccc1[Si](C)(C)C + ClCl (chlorine) = C[Si](C)(C)c1cccnc1CCl + Cl (hydrogen chloride): -1.164 | -1.109
Cc1ncccc1[Si](C)(C)C + O[N+](=O)[O-] (nitric acid) = Cc1ncc([N+](=O)[O-])cc1[Si](C)(C)C + O (water): -1.288 | -1.227
Cc1ncccc1[Si](C)(C)C + O[N+](=O)[O-] (nitric acid) = Cc1nc([N+](=O)[O-])ccc1[Si](C)(C)C + O (water): -1.288 | -1.227
Cc1ncccc1[Si](C)(C)C + ClCl (chlorine) = Cc1nc(Cl)ccc1[Si](C)(C)C + Cl (hydrogen chloride): -1.365 | -1.341